Geometry, computed (isolated molecules, Å, at the energy minimum):

23
C8H13NO
H -0.93 -0.07 -2.30
H -1.07 1.01 1.31
C -0.31 1.28 -0.69
C -1.05 0.06 -1.22
H -1.28 -1.75 -0.02
H -0.86 2.21 -0.84
N -0.11 -3.20 -1.68
H 0.42 -3.78 -2.30
H 0.23 -1.04 1.67
H 1.88 1.86 1.07
H -0.98 -3.52 -1.32
C 0.40 -1.99 -1.33
H -2.12 0.15 -1.01
C 0.60 2.58 2.56
C 0.35 -0.51 0.72
O 1.48 -1.59 -1.75
H 1.41 -0.54 0.44
C -0.10 0.95 0.79
H -0.39 2.59 3.00
H 1.36 3.21 3.02
H 0.66 1.37 -1.17
C 0.88 1.84 1.49
C -0.47 -1.14 -0.42
SMILES: C=C[C@H]1CC[C@@H](C(N)=O)C1

44
C14H24N4OS
N -0.43 1.15 3.38
C 0.56 0.97 -4.01
H -2.32 -0.74 3.37
H 1.75 0.30 -5.69
N 1.39 -0.68 1.80
C -0.86 0.32 2.25
C 1.40 0.21 -1.77
H 1.89 -0.30 2.59
C 1.82 -0.08 0.62
H -0.34 1.15 -4.61
H -0.44 -0.39 -2.68
C -0.00 -0.90 2.07
H -1.56 2.83 4.07
C -3.00 -0.59 1.34
C 2.29 -0.82 -2.45
N -0.34 -2.05 2.91
H 0.21 -0.85 -0.38
H -2.94 2.03 2.25
H 3.17 -1.00 -1.84
C -1.65 1.75 3.98
H 1.73 -1.76 -2.52
H 3.31 -1.12 -4.34
C 1.45 -0.06 -4.70
C -0.62 -2.12 1.47
H -2.92 0.09 0.50
H 0.50 -2.57 3.11
H 1.98 1.13 -1.63
H 3.30 0.54 -3.77
C 0.17 0.51 -2.61
C -2.31 -0.01 2.56
H 0.20 1.87 3.07
H -4.05 -0.79 1.53
C 2.69 -0.36 -3.85
H -3.76 1.25 3.61
H -1.79 1.35 4.99
N 0.99 -0.21 -0.44
H -0.82 0.88 1.31
H 0.04 -2.75 0.88
C -2.81 1.33 3.08
H -0.43 1.27 -2.11
H 0.89 -0.98 -4.85
S -2.29 -2.21 0.86
O 2.88 0.53 0.58
H 1.09 1.92 -3.94
SMILES: O=C(NC1CCCCC1)N[C@]12N[C@H]1SC[C@@H]1CCN[C@H]12